Conformers, computed (gas phase, atoms numbered as in the SMILES, hydrogens last, machine-learned potential, ±0.004 eV):

O=[N+]([O-])c1ccc(-c2ccnc([C@H]3CO3)n2)cc1:

conformer: shape | energy above the lowest (eV)
1: O1-N2-C4-C5 179°; C6-C7-C8-C9 -23°; N11-C12-C13-C14 150° | 0.000
2: O1-N2-C4-C5 -179°; C6-C7-C8-C9 -156°; N11-C12-C13-C14 -24° | 0.018

O=[N+]([O-])c1ccc(-c2ccnc(CO)n2)cc1:

1: O1-N2-C4-C5 -177°; C6-C7-C8-C9 -156°; N11-C12-C13-O14 2°; C12-C13-O14-H24 -2°; hydrogen bond O14-H···N11 2.02 Å | 0.000
2: O1-N2-C4-C5 -2°; C6-C7-C8-C9 -27°; N11-C12-C13-O14 180°; C12-C13-O14-H24 -3°; hydrogen bond O14-H···N15 2.03 Å | 0.012
3: O1-N2-C4-C5 -2°; C6-C7-C8-C9 -23°; N11-C12-C13-O14 -101°; C12-C13-O14-H24 -179° | 0.205

OB(O)c1ccnc([SiH3])n1:

1: H11-O1-B2-O3 -180°; O1-B2-O3-H12 0°; O1-B2-C4-C5 -179°; hydrogen bond O1-H···N10 2.24 Å | 0.000
2: H11-O1-B2-O3 -180°; O1-B2-O3-H12 -180°; O1-B2-C4-C5 -1°; hydrogen bond O3-H···N10 2.20 Å | 0.164
3: H11-O1-B2-O3 -180°; O1-B2-O3-H12 0°; O1-B2-C4-C5 2° | 0.333